Computed dissociation curves (gas phase, molecules kept rigid in the shapes that they have in contact, zero with the same shapes far apart, from a machine-learned potential, ±0.1 kcal/mol):

Oc1ccccn1 and [H][H], N···H

distance (Å): energy (kcal/mol)
- 2.54: -0.5
- 2.74: -0.9
- 2.94: -1.0
- 3.14: -0.9
- 3.34: -0.8
- 3.64: -0.6
- 3.94: -0.4
- 4.44: -0.2
- 4.94: -0.1
- 5.94: 0.0
- 6.94: 0.0
- 8.94: 0.0

C[N+](=O)[O-] and S=C=S, N···S

- 3.07: -0.8
- 3.27: -2.1
- 3.47: -2.4
- 3.67: -2.3
- 3.87: -2.0
- 4.17: -1.5
- 4.47: -1.1
- 4.97: -0.6
- 5.47: -0.3
- 6.47: -0.1
- 7.47: -0.1
- 9.47: 0.0